Calculated bond lengths and angles of N#C[C@H]1C=C1c1cccs1 (isolated molecules, atoms numbered as in the SMILES, hydrogens last):

bond	length (Å)
N1#C2	1.158
C2-C3	1.452
C3-C4	1.505
C4=C5	1.297
C5-C6	1.425
C6:C7	1.374
C7:C8	1.416
C8:C9	1.368
C9:S10	1.709
C5-C3	1.507
S10:C6	1.722

angle	value (degrees)
N1-C2-C3	179.4
C2-C3-C4	120.1
C2-C3-C5	119.2
C4-C3-C5	51.0
C3-C4-C5	64.6
C4-C5-C6	155.2
C4-C5-C3	64.4
C6-C5-C3	140.4
C5-C6-C7	126.4
C5-C6-S10	122.2
C7-C6-S10	111.3
C6-C7-C8	112.5
C7-C8-C9	112.3
C8-C9-S10	112.2